## Electron affinities of radicals (computed, isolated molecules, 298.15 K, ±2 kJ/mol)

radical: anion; electron affinity (kJ/mol)
- [CH2]C(=O)Oc1ccncc1C=O: [CH2-]C(=O)Oc1ccncc1C=O; 270.1
- [CH2]C(=O)Oc1ccncc1CO: [CH2-]C(=O)Oc1ccncc1CO; 266.4
- CC(=O)Oc1ccncc1C[O]: CC(=O)Oc1ccncc1C[O-]; 255.3
- [CH2]C(=O)Oc1ccncc1N(C)C: [CH2-]C(=O)Oc1ccncc1N(C)C; 240.8
- [CH2]C(=O)Oc1ccncc1OC(C)=O: [CH2-]C(=O)Oc1ccncc1OC(C)=O; 252.4
- [CH2]C(=O)Oc1cnccc1OC(C)=O: [CH2-]C(=O)Oc1cnccc1OC(C)=O; 244.4
- [CH2]C(=O)Oc1ccncc1S(C)(=O)=O: [CH2-]C(=O)Oc1ccncc1S(C)(=O)=O; 280.6
- [CH2]S(=O)(=O)c1cnccc1OC(C)=O: [CH2-]S(=O)(=O)c1cnccc1OC(C)=O; 261.8
- [CH2]C(=O)Oc1cnccc1-c1ccccc1: [CH2-]C(=O)Oc1cnccc1-c1ccccc1; 227.7